## Conformers, calculated (isolated molecules, atoms numbered as in the SMILES, hydrogens last, ±0.4 kJ/mol)

### C#C[C@]1(OC(F)(F)F)CS[C@@H](CNC(C)=O)[C@H]2C[C@@H](SC)O[C@@]21F

conformer	shape	relative energy (kJ/mol)
1	C2-C3-O4-C5 -78°; C3-O4-C5-F6 163°; S10-C11-C12-N13 -67°; C11-C12-N13-C14 -75°; C12-N13-C14-C15 176°; C2 on C3 axial; O4 on C3 equatorial; C12 on C11 axial; C18 on C17 equatorial; O22 on C23 equatorial; F24 on C23 axial	0.00
2	C2-C3-O4-C5 -78°; C3-O4-C5-F6 163°; S10-C11-C12-N13 173°; C11-C12-N13-C14 65°; C12-N13-C14-C15 -177°; C2 on C3 axial; O4 on C3 equatorial; C12 on C11 axial; C18 on C17 equatorial; O22 on C23 equatorial; F24 on C23 axial	7.77
3	C2-C3-O4-C5 169°; C3-O4-C5-F6 168°; S10-C11-C12-N13 -68°; C11-C12-N13-C14 -74°; C12-N13-C14-C15 174°; C2 on C3 axial; O4 on C3 equatorial; C12 on C11 axial; C18 on C17 equatorial; O22 on C23 equatorial; F24 on C23 axial	12.43
4	C2-C3-O4-C5 -78°; C3-O4-C5-F6 162°; S10-C11-C12-N13 -67°; C11-C12-N13-C14 -76°; C12-N13-C14-C15 176°; C2 on C3 axial; O4 on C3 equatorial; C12 on C11 axial; C18 on C17 equatorial; O22 on C23 equatorial; F24 on C23 axial	12.67

### C#C[C@]1(OC(F)(F)F)Cc2cc(C(=O)OC)nnc2[C@H](C)O1

conformer	shape	relative energy (kJ/mol)
1	C2-C3-O4-C5 45°; C3-O4-C5-F6 -83°; C11-C12-C13-O14 0°; C12-C13-O15-C16 -180°	0.00
2	C2-C3-O4-C5 -79°; C3-O4-C5-F6 163°; C11-C12-C13-O14 2°; C12-C13-O15-C16 180°	5.85
3	C2-C3-O4-C5 45°; C3-O4-C5-F6 39°; C11-C12-C13-O14 -178°; C12-C13-O15-C16 -180°	7.41
4	C2-C3-O4-C5 -79°; C3-O4-C5-F6 164°; C11-C12-C13-O14 -178°; C12-C13-O15-C16 180°	13.01

### C#C[C@]1(OC(F)(F)F)Cc2cc(C(=O)OC)nnc2[C@@H](C)O1

conformer	shape	relative energy (kJ/mol)
1	C2-C3-O4-C5 74°; C3-O4-C5-F6 84°; C11-C12-C13-O14 -2°; C12-C13-O15-C16 -180°	0.00
2	C2-C3-O4-C5 41°; C3-O4-C5-F6 38°; C11-C12-C13-O14 2°; C12-C13-O15-C16 180°	3.72
3	C2-C3-O4-C5 75°; C3-O4-C5-F6 84°; C11-C12-C13-O14 -179°; C12-C13-O15-C16 180°	7.26
4	C2-C3-O4-C5 154°; C3-O4-C5-F6 46°; C11-C12-C13-O14 0°; C12-C13-O15-C16 -180°	7.67

### C#CC1(O[C@H]2C[C@H]3CCCN[C@]34CCS[C@@H]4O2)CCCC1

conformer	shape	relative energy (kJ/mol)
1	C2-C3-O4-C5 -61°; C3-O4-C5-C6 158°; O4 on C5 equatorial; C8 on C7 equatorial; N11 on C12 axial; C13 on C12 equatorial; S15 on C16 axial; C6 on C7 axial; C13 on C12 axial; C16 on C12 equatorial	0.00
2	C2-C3-O4-C5 -66°; C3-O4-C5-C6 153°	5.41
3	C2-C3-O4-C5 50°; C3-O4-C5-C6 144°; O4 on C5 equatorial; C8 on C7 equatorial; N11 on C12 axial; C13 on C12 equatorial; S15 on C16 axial; C6 on C7 axial; C13 on C12 axial; C16 on C12 equatorial	8.47
4	C2-C3-O4-C5 -144°; C3-O4-C5-C6 171°; O4 on C5 equatorial; C8 on C7 equatorial; N11 on C12 axial; C13 on C12 equatorial; S15 on C16 axial; C6 on C7 axial; C13 on C12 axial; C16 on C12 equatorial	11.84

### C#CC1(O[C@H]2C[C@H]3CCCN[C@@]34CCS[C@@H]4O2)CCCC1

conformer	shape	relative energy (kJ/mol)
1	C2-C3-O4-C5 -65°; C3-O4-C5-C6 154°	0.00
2	C2-C3-O4-C5 -56°; C3-O4-C5-C6 167°	4.75
3	C2-C3-O4-C5 -56°; C3-O4-C5-C6 168°	6.27
4	C2-C3-O4-C5 -64°; C3-O4-C5-C6 154°	9.77

### C#CC1(O[C@H]2C[C@@H]3CCCN[C@]34CCS[C@@H]4O2)CCCC1

conformer	shape	relative energy (kJ/mol)
1	C2-C3-O4-C5 -66°; C3-O4-C5-C6 148°; O4 on C5 axial; C8 on C7 equatorial; N11 on C12 equatorial; C13 on C12 axial; S15 on C16 equatorial; C6 on C7 equatorial; C13 on C12 axial; C16 on C12 equatorial	0.00
2	C2-C3-O4-C5 82°; C3-O4-C5-C6 174°; O4 on C5 axial; C8 on C7 equatorial; N11 on C12 equatorial; C13 on C12 axial; S15 on C16 equatorial; C6 on C7 equatorial; C13 on C12 axial; C16 on C12 equatorial	7.87
3	C2-C3-O4-C5 48°; C3-O4-C5-C6 145°; O4 on C5 axial; C8 on C7 equatorial; N11 on C12 equatorial; C13 on C12 axial; S15 on C16 equatorial; C6 on C7 equatorial; C13 on C12 axial; C16 on C12 equatorial	11.16
4	C2-C3-O4-C5 82°; C3-O4-C5-C6 174°; O4 on C5 axial; C8 on C7 equatorial; N11 on C12 equatorial; C13 on C12 axial; S15 on C16 equatorial; C6 on C7 equatorial; C13 on C12 axial; C16 on C12 equatorial	15.41